Computed enthalpies of homolysis (gas phase, 298.15 K, some bonds left out, ±1.8 kJ/mol)

CC(=O)OCNCS:

bond,radicals formed,enthalpy of homolysis (kJ/mol)
C-S,[CH2]NCOC(C)=O + [SH] (sulfanyl radical),285.2
C-N,CC(=O)OC[NH] + [CH2]S,339.0
C-O,CC([O])=O + [CH2]NCS,358.5
S-H,CC(=O)OCNC[S] + [H] (hydrogen atom),360.0
C-N,[CH2]OC(C)=O + [NH]CS,366.7
C-H,CC(=O)OCN[CH]S + [H] (hydrogen atom),376.5
C-C,[CH3] (methyl radical) + O=[C]OCNCS,390.6
C-H,CC(=O)O[CH]NCS + [H] (hydrogen atom),404.7
C-H,[CH2]C(=O)OCNCS + [H] (hydrogen atom),415.3
N-H,CC(=O)OC[N]CS + [H] (hydrogen atom),417.0
C-O,C[C]=O (acetyl radical) + [O]CNCS,420.1

CN=CN:

bond,radicals formed,enthalpy of homolysis (kJ/mol)
C-N,[CH3] (methyl radical) + [N]=CN,331.7
C-H,[CH2]N=CN + [H] (hydrogen atom),372.1
C-N,[CH]=NC + [NH2] (amino radical),405.4
N-H,CN=C[NH] + [H] (hydrogen atom),406.8
C-H,CN=[C]N + [H] (hydrogen atom),413.7

NCC(=O)NO:

bond,radicals formed,enthalpy of homolysis (kJ/mol)
N-O,[NH]C(=O)CN + [OH] (hydroxyl radical),299.5
C-N,NC[C]=O + [NH]O,329.7
O-H,NCC(=O)N[O] + [H] (hydrogen atom),332.9
C-H,N[CH]C(=O)NO + [H] (hydrogen atom),348.1
C-N,[NH2] (amino radical) + [CH2]C(=O)NO,348.8
N-H,NCC(=O)[N]O + [H] (hydrogen atom),362.6
N-H,[NH]CC(=O)NO + [H] (hydrogen atom),419.9